Computed conformers of COc1ccc([C@H](O)/C=C\C(=O)[Si](C)(C)C)cc1 (isolated molecules, atoms numbered as in the SMILES, hydrogens last, ±0.4 kJ/mol)

conformer	shape	relative energy (kJ/mol)
1	C1-O2-C3-C4 180°; C5-C6-C7-O8 -173°; C6-C7-O8-H25 168°; C6-C7-C9-C10 -164°; C9-C10-C11-O12 -26°; hydrogen bond O8-H···O12 1.97 Å	0.0
2	C1-O2-C3-C4 2°; C5-C6-C7-O8 13°; C6-C7-O8-H25 169°; C6-C7-C9-C10 -164°; C9-C10-C11-O12 -26°; hydrogen bond O8-H···O12 1.98 Å	0.6
3	C1-O2-C3-C4 -1°; C5-C6-C7-O8 -169°; C6-C7-O8-H25 169°; C6-C7-C9-C10 -164°; C9-C10-C11-O12 -26°; hydrogen bond O8-H···O12 1.97 Å	1.1
4	C1-O2-C3-C4 -179°; C5-C6-C7-O8 33°; C6-C7-O8-H25 169°; C6-C7-C9-C10 -164°; C9-C10-C11-O12 -25°; hydrogen bond O8-H···O12 1.99 Å	1.4
5	C1-O2-C3-C4 0°; C5-C6-C7-O8 -161°; C6-C7-O8-H25 169°; C6-C7-C9-C10 -164°; C9-C10-C11-O12 -26°; hydrogen bond O8-H···O12 1.97 Å	1.5